Distorted molecules, computed positions (Å) and forces (eV/Å, ±0.009). Atoms in the order of the SMILES, hydrogens last

**CC#Cc1cccc(CC(C)C)c1**

Energy above the relaxed shape: 7.651 eV

Positions:
C1 2.750 3.976 -2.634
C2 2.008 3.066 -2.299
C3 1.045 2.350 -1.723
C4 -0.097 1.538 -1.399
C5 -1.325 1.575 -1.908
C6 -2.396 0.648 -1.299
C7 -2.066 -0.139 -0.225
C8 -0.899 0.027 0.511
C9 -0.833 -0.727 1.689
C10 -0.521 -2.239 1.531
C11 -0.433 -3.105 2.820
C12 0.732 -2.583 0.775
C13 0.163 0.637 0.014
H14 3.836 3.410 -2.611
H15 2.989 4.885 -2.015
H16 2.747 4.257 -3.741
H17 -1.465 2.045 -2.805
H18 -3.425 0.687 -1.768
H19 -3.008 -0.806 0.119
H20 -1.509 -0.671 2.525
H21 0.003 -0.214 2.298
H22 -1.464 -2.615 0.759
H23 0.217 -2.721 3.361
H24 -1.364 -3.014 3.355
H25 -0.339 -4.146 2.759
H26 0.673 -1.986 -0.308
H27 1.574 -2.156 1.293
H28 0.938 -3.544 0.288
H29 1.212 0.997 0.706

Forces:
C1 12.735 8.951 -5.003
C2 -15.638 -13.490 7.768
C3 4.558 3.482 -3.951
C4 3.427 -1.757 5.061
C5 -2.458 -3.523 2.315
C6 1.322 1.877 -1.854
C7 -4.916 -0.170 -1.320
C8 -1.047 -0.903 -0.984
C9 3.857 -1.669 5.599
C10 -2.429 -2.937 -2.569
C11 -7.335 -0.597 -4.397
C12 0.094 2.806 -4.582
C13 3.138 5.515 -2.335
H14 -1.472 1.495 -0.183
H15 -0.833 -0.760 -0.421
H16 -0.337 -0.013 1.294
H17 -0.800 1.429 -1.936
H18 1.458 -0.344 0.653
H19 2.671 1.392 -0.280
H20 -1.652 0.290 -0.582
H21 -0.229 -1.058 -0.786
H22 2.245 0.652 2.312
H23 6.329 3.262 5.073
H24 -0.554 0.291 0.433
H25 0.635 -1.317 -0.986
H26 0.367 -0.824 2.618
H27 0.647 -0.208 0.081
H28 -0.453 -0.357 1.313
H29 -3.330 -1.515 -2.349

**C[C@@H](CC#N)OC(=O)C[C@@H]1CO1**

Energy above the relaxed shape: 0.337 eV

Positions:
C1 -1.623 -0.190 -2.078
C2 -0.431 -0.840 -1.466
C3 0.748 -0.948 -2.394
C4 1.262 0.374 -2.814
N5 1.586 1.457 -3.115
O6 -0.096 -0.129 -0.296
C7 0.697 -0.768 0.620
O8 1.085 -1.942 0.496
C9 0.976 0.109 1.781
C10 -0.165 1.023 2.135
C11 -0.439 1.311 3.563
O12 -1.291 0.412 2.792
H13 -2.456 -0.204 -1.364
H14 -1.954 -0.732 -2.990
H15 -1.365 0.838 -2.353
H16 -0.670 -1.939 -1.179
H17 1.574 -1.465 -1.964
H18 0.506 -1.490 -3.310
H19 1.212 -0.524 2.648
H20 1.866 0.668 1.563
H21 -0.357 1.810 1.405
H22 0.133 0.843 4.310
H23 -0.924 2.254 3.812

Forces:
C1 -0.705 0.178 -0.506
C2 -0.439 -3.016 0.302
C3 0.629 0.930 -1.202
C4 -0.015 1.277 -0.223
N5 -0.305 -1.404 0.361
O6 0.792 -0.086 0.918
C7 -0.073 -2.701 -1.009
O8 -0.839 2.847 0.096
C9 -0.353 -0.458 1.036
C10 0.115 0.431 0.793
C11 -1.081 0.348 -1.713
O12 0.764 0.579 -0.185
H13 0.237 0.180 -0.217
H14 0.327 0.307 0.575
H15 -0.268 -0.114 0.052
H16 0.280 1.756 -0.290
H17 0.454 -0.507 0.628
H18 -0.287 -0.026 0.125
H19 -0.076 0.039 -0.385
H20 0.446 0.508 -0.174
H21 -0.378 -0.315 0.196
H22 0.609 -0.520 0.803
H23 0.166 -0.229 0.020